Reaction energies (calculated, isolated molecules, 298.15 K, machine-learned potential, ±3 kJ/mol):

reaction: heat of reaction (kJ/mol) | ΔG (kJ/mol)
NNC(O)c1cnns1 + ClCl = NNC(O)c1snnc1Cl + Cl: -107 | -103
NNC(O)c1cnns1 + C = Cc1cnns1 + NNCO: 25 | 13
NNC(O)c1cnns1 = NNC(=O)c1cnns1 + [H][H]: 13 | -26
NNC(O)c1cnns1 + O[N+](=O)[O-] = NNC(O)c1snnc1[N+](=O)[O-] + O: -95 | -87